Ladder of single atoms of Ca and F, Ca8F8, computed

Start (Å):
Ca 0.04 -0.02 0.11
Ca -0.17 4.22 0.02
F -0.00 6.35 0.10
Ca -0.13 8.43 0.11
Ca -0.08 10.48 -0.04
F -0.08 12.50 -0.00
Ca 4.38 -0.05 -0.01
F 4.47 2.13 -0.03
F 4.41 4.10 -0.01
Ca 4.36 6.31 -0.02
F 4.35 8.39 0.06
Ca 4.45 10.49 0.03
Ca 4.42 12.61 0.02
F 2.20 2.34 0.01
F 2.18 6.76 -0.10
F 2.19 10.61 0.03

Relaxed: Ca8F8
Energy released: 21.6 eV, ±2%

Relaxed positions (Å):
Ca (3.86, 3.47, -1.29); Ca (0.89, 3.92, 0.41); F (-1.03, 4.80, 0.87); Ca (-1.00, 6.87, 0.23); Ca (0.76, 10.07, 0.18); F (1.01, 12.18, -0.10); Ca (2.60, 0.40, 0.07); F (4.27, 1.43, -0.79); F (4.18, 5.53, -1.80); Ca (3.19, 6.71, -0.27); F (4.64, 7.67, 1.03); Ca (4.18, 9.74, 1.26); Ca (2.75, 13.26, 0.47); F (3.04, 4.55, 0.49); F (1.01, 6.11, -0.26); F (2.62, 8.95, -0.23)

Heated to 2200 K, 1.5 ps at each temperature: Ca7F7 and CaF